Deprotonation enthalpies (calculated, isolated molecules, 298.15 K, from a machine-learned potential, ±1.8 kJ/mol)

**C#CCC(C)=N**

ion formed: atom | deprotonation enthalpy (kJ/mol)
[C-]#CCC(C)=N: C | 1566

**C#COC (methoxyacetylene)**

[C-]#COC: C | 1595

**CSNC(=O)NN(C)C**

CS[N-]C(=O)NN(C)C: N | 1472
CSNC(=O)[N-]N(C)C: N | 1484

**O=CCC(O)[SiH3]**

O=C[CH-]C(O)[SiH3]: C | 1463
O=CCC([O-])[SiH3]: O | 1505

**CC1(CO)COCSC1**

CC1(C[O-])COCSC1: O | 1528

**CS(=O)(=O)CN=C=N**

CS(=O)(=O)[CH-]N=C=N: C | 1492
[CH2-]S(=O)(=O)CN=C=N: C | 1502